A relaxed molecule, calculated positions (Å). Atoms in no particular order

atom	x (Å)	y (Å)	z (Å)
H1	-0.071	0.586	2.164
H2	-1.696	-0.645	-0.683
C3	-0.282	2.399	1.010
C4	0.295	0.999	1.224
H5	1.580	-1.310	0.572
H6	1.376	3.275	-0.154
H7	1.385	1.051	1.290
O8	-1.025	-2.117	-1.712
H9	-1.448	3.253	-1.334
C10	-0.073	0.049	0.100
H11	0.093	3.923	-2.107
H12	-0.081	2.996	1.903
C13	0.684	-3.866	-0.718
H14	-0.052	-4.083	0.052
C15	0.307	3.082	-0.185
S16	0.416	-2.203	-1.310
H17	0.568	-4.524	-1.574
H18	-1.079	-1.697	1.275
H19	0.292	0.449	-0.852
C20	-0.383	3.438	-1.267
H21	-1.364	2.329	0.898
H22	1.696	-3.938	-0.321
O23	-0.169	-2.025	1.326
C24	0.517	-1.349	0.323
O25	-1.487	-0.072	0.074

Bonds of each atom but hydrogen, with their lengths:
C3: C4 1.529, H12 1.093, C15 1.497, H21 1.090
C4: H1 1.090, C3 1.529, H7 1.093, C10 1.517
O8: S16 1.498
C10: C4 1.517, H19 1.095, C24 1.534, O25 1.419
C13: H14 1.087, S16 1.785, H17 1.086, H22 1.089
C15: C3 1.497, H6 1.087, C20 1.332
S16: O8 1.498, C13 1.785, C24 1.846
C20: H9 1.083, H11 1.080, C15 1.332
O23: H18 0.969, C24 1.391
C24: H5 1.092, C10 1.534, S16 1.846, O23 1.391
O25: H2 0.972, C10 1.419

Double bonds: O8=S16, C15=C20

C10 [C@H]: H19, O25, C24 anticlockwise seen from C4
C24 [C@@H]: H5, O23, S16 clockwise seen from C10

SMILES: C=CCC[C@H](O)[C@@H](O)[S@@](C)=O

Atoms in the order of the SMILES: C20, C15, C3, C4, C10, O25, C24, O23, S16, C13, O8